Conformers, computed (gas phase, atoms numbered as in the SMILES, hydrogens last, machine-learned potential, ±0.1 kcal/mol):

O=C(CCO)c1n[nH]c2ccccc12:

| conformer | shape | relative energy (kcal/mol) |
| --- | --- | --- |
| 1 | O1-C2-C3-C4 8°; C2-C3-C4-O5 -64°; C3-C4-O5-H19 65°; O1-C2-C6-N7 -178°; hydrogen bond O5-H···O1 2.14 Å | 0.00 |
| 2 | O1-C2-C3-C4 112°; C2-C3-C4-O5 94°; C3-C4-O5-H19 -47°; O1-C2-C6-N7 -178°; hydrogen bond O5-H···N7 1.96 Å | 1.98 |
| 3 | O1-C2-C3-C4 0°; C2-C3-C4-O5 -180°; C3-C4-O5-H19 -180°; O1-C2-C6-N7 -180° | 2.81 |
| 4 | O1-C2-C3-C4 -23°; C2-C3-C4-O5 -73°; C3-C4-O5-H19 152°; O1-C2-C6-N7 -180° | 2.97 |
| 5 | O1-C2-C3-C4 1°; C2-C3-C4-O5 -177°; C3-C4-O5-H19 -67°; O1-C2-C6-N7 180° | 3.27 |

O=C(CCOC(=O)C1CCCCC1)NS(=O)(=O)c1onnc1Cl:

| conformer | shape | relative energy (kcal/mol) |
| --- | --- | --- |
| 1 | O1-C2-C3-C4 95°; C2-C3-C4-O5 -62°; C3-C4-O5-C6 90°; C4-O5-C6-O7 2°; O5-C6-C8-C9 -148°; C6 on C8 equatorial | 0.00 |
| 2 | O1-C2-C3-C4 38°; C2-C3-C4-O5 107°; C3-C4-O5-C6 -63°; C4-O5-C6-O7 5°; O5-C6-C8-C9 27°; C6 on C8 equatorial | 0.20 |
| 3 | O1-C2-C3-C4 115°; C2-C3-C4-O5 65°; C3-C4-O5-C6 -179°; C4-O5-C6-O7 -6°; O5-C6-C8-C9 42°; C6 on C8 equatorial | 0.33 |
| 4 | O1-C2-C3-C4 25°; C2-C3-C4-O5 69°; C3-C4-O5-C6 -159°; C4-O5-C6-O7 -3°; O5-C6-C8-C9 -24°; C6 on C8 axial | 1.78 |
| 5 | O1-C2-C3-C4 -43°; C2-C3-C4-O5 -63°; C3-C4-O5-C6 -79°; C4-O5-C6-O7 2°; O5-C6-C8-C9 -163°; C6 on C8 equatorial | 3.62 |

O=C(CCO[C@@H]1CC[C@@H]2CCCC[C@H]2CCO1)c1ccccc1:

| conformer | shape | relative energy (kcal/mol) |
| --- | --- | --- |
| 1 | O1-C2-C3-C4 79°; C2-C3-C4-O5 74°; C3-C4-O5-C6 -108°; C4-O5-C6-C7 179°; O1-C2-C18-C19 -170°; C8 on C9 equatorial; C15 on C14 equatorial | 0.00 |
| 2 | O1-C2-C3-C4 53°; C2-C3-C4-O5 88°; C3-C4-O5-C6 -96°; C4-O5-C6-C7 -170°; O1-C2-C18-C19 20°; C8 on C9 equatorial; C15 on C14 equatorial | 2.05 |
| 3 | O1-C2-C3-C4 -24°; C2-C3-C4-O5 -63°; C3-C4-O5-C6 -66°; C4-O5-C6-C7 -151°; O1-C2-C18-C19 1°; C8 on C9 equatorial; C15 on C14 equatorial | 3.54 |
| 4 | O1-C2-C3-C4 111°; C2-C3-C4-O5 -89°; C3-C4-O5-C6 72°; C4-O5-C6-C7 -178°; O1-C2-C18-C19 173°; C8 on C9 equatorial; C15 on C14 equatorial | 3.59 |
| 5 | O1-C2-C3-C4 121°; C2-C3-C4-O5 -82°; C3-C4-O5-C6 54°; C4-O5-C6-C7 174°; O1-C2-C18-C19 159°; C8 on C9 equatorial; C15 on C14 equatorial | 4.47 |

O=C(CCO[C@@H]1CC[C@H]2CCCC[C@@H]2CCO1)c1ccccc1:

| conformer | shape | relative energy (kcal/mol) |
| --- | --- | --- |
| 1 | O1-C2-C3-C4 -71°; C2-C3-C4-O5 -52°; C3-C4-O5-C6 -96°; C4-O5-C6-C7 -179°; O1-C2-C18-C19 -161°; C8 on C9 equatorial; C15 on C14 equatorial | 0.00 |
| 2 | O1-C2-C3-C4 82°; C2-C3-C4-O5 70°; C3-C4-O5-C6 -178°; C4-O5-C6-C7 -175°; O1-C2-C18-C19 9°; C8 on C9 equatorial; C15 on C14 equatorial | 0.60 |
| 3 | O1-C2-C3-C4 79°; C2-C3-C4-O5 71°; C3-C4-O5-C6 -121°; C4-O5-C6-C7 -171°; O1-C2-C18-C19 -179° | 1.28 |
| 4 | O1-C2-C3-C4 57°; C2-C3-C4-O5 89°; C3-C4-O5-C6 -94°; C4-O5-C6-C7 -178°; O1-C2-C18-C19 13° | 1.55 |
| 5 | O1-C2-C3-C4 76°; C2-C3-C4-O5 65°; C3-C4-O5-C6 -157°; C4-O5-C6-C7 -175°; O1-C2-C18-C19 -172° | 2.08 |

O=C(CCO[C@@H]1CC[C@H]2CCCC[C@H]2CCO1)c1ccccc1:

| conformer | shape | relative energy (kcal/mol) |
| --- | --- | --- |
| 1 | O1-C2-C3-C4 1°; C2-C3-C4-O5 -180°; C3-C4-O5-C6 176°; C4-O5-C6-C7 -176°; O1-C2-C18-C19 179°; C8 on C9 equatorial; C15 on C14 axial | 0.00 |
| 2 | O1-C2-C3-C4 100°; C2-C3-C4-O5 176°; C3-C4-O5-C6 -105°; C4-O5-C6-C7 -177°; O1-C2-C18-C19 -2°; C8 on C9 equatorial; C15 on C14 axial | 0.48 |
| 3 | O1-C2-C3-C4 1°; C2-C3-C4-O5 180°; C3-C4-O5-C6 170°; C4-O5-C6-C7 -171°; O1-C2-C18-C19 178°; C8 on C9 equatorial; C15 on C14 axial | 2.19 |
| 4 | O1-C2-C3-C4 77°; C2-C3-C4-O5 71°; C3-C4-O5-C6 -144°; C4-O5-C6-C7 71°; O1-C2-C18-C19 -165°; C8 on C9 equatorial; C15 on C14 axial | 2.68 |
| 5 | O1-C2-C3-C4 -2°; C2-C3-C4-O5 -172°; C3-C4-O5-C6 -92°; C4-O5-C6-C7 -163°; O1-C2-C18-C19 -180°; C8 on C9 equatorial; C15 on C14 axial | 2.94 |

O=C(CCO[C@@H]1CCCC[C@@H]2[C@@H]3NCC[C@@H]3CO[C@@H]21)c1ccsc1:

| conformer | shape | relative energy (kcal/mol) |
| --- | --- | --- |
| 1 | O1-C2-C3-C4 -86°; C2-C3-C4-O5 -76°; C3-C4-O5-C6 146°; C4-O5-C6-C7 44°; O1-C2-C20-C21 -7°; C10 on C11 axial; N13 on C12 equatorial; C15 on C16 axial; C6 on C19 equatorial | 0.00 |
| 2 | O1-C2-C3-C4 3°; C2-C3-C4-O5 174°; C3-C4-O5-C6 -177°; C4-O5-C6-C7 -157°; O1-C2-C20-C21 2° | 2.05 |
| 3 | O1-C2-C3-C4 81°; C2-C3-C4-O5 64°; C3-C4-O5-C6 -176°; C4-O5-C6-C7 -80°; O1-C2-C20-C21 -166° | 4.03 |
| 4 | O1-C2-C3-C4 28°; C2-C3-C4-O5 74°; C3-C4-O5-C6 -158°; C4-O5-C6-C7 -151°; O1-C2-C20-C21 180° | 4.60 |
| 5 | O1-C2-C3-C4 23°; C2-C3-C4-O5 75°; C3-C4-O5-C6 -159°; C4-O5-C6-C7 -150°; O1-C2-C20-C21 179° | 4.60 |